## Calculated vibrations (isolated molecules, harmonic)

### C#C[C@@H]1c2c(nsc2C)S[C@H](Cl)[C@@H](S)[C@@]1(F)C#C, C12H9ClFNS3

Vibrational wavenumbers, cm⁻¹: 45, 47, 70, 86, 100, 103, 114, 127, 158, 192, 204, 220, 228, 250, 260, 270, 300, 304, 314, 347, 372, 394, 422, 439, 481, 483, 555, 563, 592, 628, 652, 661, 675, 690, 714, 738, 762, 774, 795, 819, 834, 868, 938, 979, 1001, 1043, 1047, 1096, 1118, 1133, 1167, 1192, 1208, 1211, 1287, 1320, 1334, 1360, 1374, 1412, 1430, 1492, 1502, 1580, 2176, 2180, 2728, 3042, 3056, 3091, 3110, 3113, 3132, 3456, 3460
Zero-point energy: 463 kJ/mol
Entropy at 298.15 K (vibrations below 60 cm^-1 counted as 60): 582.3 J/(mol K)
Rotational constants (GHz): 0.439, 0.257, 0.219

### CS(=O)(=O)CC(=O)c1cccc(Br)c1, C9H9BrO3S

Vibrational wavenumbers, cm⁻¹: 22, 36, 59, 114, 136, 155, 176, 186, 216, 266, 308, 319, 358, 395, 410, 450, 473, 497, 514, 600, 662, 679, 688, 738, 789, 803, 839, 917, 926, 939, 980, 988, 999, 1014, 1048, 1096, 1118, 1149, 1189, 1194, 1239, 1294, 1314, 1337, 1359, 1382, 1443, 1456, 1460, 1465, 1508, 1616, 1637, 1729, 3066, 3089, 3157, 3172, 3186, 3199, 3215, 3218, 3222
Zero-point energy: 438 kJ/mol
Entropy at 298.15 K (vibrations below 60 cm^-1 counted as 60): 496.2 J/(mol K)
Rotational constants (GHz): 1.360, 0.178, 0.165

### O=C(Cc1cc[nH]c1)c1nnon1, C7H6N4O2

Vibrational wavenumbers, cm⁻¹: 19, 38, 53, 91, 164, 197, 278, 303, 382, 499, 504, 568, 596, 625, 642, 662, 670, 711, 718, 786, 832, 864, 905, 941, 963, 976, 1033, 1057, 1081, 1092, 1099, 1161, 1206, 1278, 1303, 1327, 1348, 1431, 1472, 1477, 1483, 1528, 1549, 1605, 1774, 3069, 3132, 3252, 3265, 3279, 3694
Zero-point energy: 353 kJ/mol
Entropy at 298.15 K (vibrations below 60 cm^-1 counted as 60): 436.1 J/(mol K)
Rotational constants (GHz): 1.438, 0.564, 0.472

### C=C(CCO)CO/C=C\c1cccs1, C11H14O2S

Vibrational wavenumbers, cm⁻¹: 21, 31, 60, 68, 89, 110, 166, 189, 214, 245, 269, 339, 368, 423, 433, 460, 484, 543, 547, 602, 638, 670, 707, 726, 742, 756, 780, 799, 837, 870, 882, 912, 918, 939, 948, 973, 1008, 1044, 1068, 1079, 1096, 1100, 1110, 1208, 1218, 1236, 1254, 1282, 1313, 1331, 1370, 1372, 1396, 1406, 1424, 1437, 1455, 1475, 1480, 1506, 1511, 1559, 1693, 1701, 3021, 3027, 3050, 3080, 3094, 3124, 3138, 3186, 3205, 3207, 3225, 3227, 3253, 3798
Zero-point energy: 601 kJ/mol
Entropy at 298.15 K (vibrations below 60 cm^-1 counted as 60): 502.1 J/(mol K)
Rotational constants (GHz): 1.277, 0.343, 0.304

### CCO[C@@H]1CO[C@@H](NC(C)=O)S[C@@H]2CCCN[C@H]12, C12H22N2O3S

Vibrational wavenumbers, cm⁻¹: 30, 40, 55, 65, 86, 108, 136, 144, 163, 177, 187, 207, 214, 258, 271, 281, 311, 315, 367, 375, 398, 452, 463, 493, 498, 518, 536, 566, 601, 615, 631, 654, 727, 751, 767, 833, 858, 865, 871, 892, 909, 930, 955, 987, 1000, 1030, 1049, 1060, 1066, 1077, 1086, 1120, 1136, 1145, 1160, 1174, 1183, 1187, 1195, 1219, 1234, 1259, 1274, 1293, 1309, 1316, 1321, 1326, 1333, 1353, 1358, 1368, 1377, 1388, 1393, 1398, 1409, 1414, 1427, 1444, 1476, 1483, 1486, 1488, 1492, 1496, 1499, 1501, 1507, 1510, 1526, 1762, 2957, 2982, 2994, 3015, 3022, 3032, 3034, 3048, 3049, 3054, 3057, 3068, 3080, 3092, 3094, 3120, 3128, 3129, 3136, 3175, 3502, 3608
Zero-point energy: 909 kJ/mol
Entropy at 298.15 K (vibrations below 60 cm^-1 counted as 60): 579.0 J/(mol K)
Rotational constants (GHz): 0.640, 0.234, 0.189